# Vibrations of CC(C)[C@]1(S(N)(=O)=O)[C@@H](F)CS[C@@H]1Cl, C7H13ClFNO2S2, calculated (gas phase, harmonic)

Vibrational wavenumbers, cm⁻¹: 74, 89, 92, 117, 145, 176, 201, 210, 231, 246, 254, 256, 276, 291, 313, 334, 346, 414, 428, 441, 472, 482, 514, 533, 608, 637, 680, 716, 775, 779, 869, 891, 906, 944, 977, 980, 1002, 1059, 1092, 1101, 1125, 1148, 1184, 1188, 1203, 1222, 1232, 1261, 1282, 1353, 1366, 1379, 1393, 1406, 1416, 1436, 1483, 1492, 1506, 1515, 1525, 1575, 3046, 3053, 3067, 3071, 3093, 3119, 3122, 3133, 3156, 3168, 3170, 3540, 3666
Zero-point energy: 131.6 kcal/mol
Entropy at 298.15 K (vibrations below 60 cm^-1 counted as 60): 506.2 J/(mol K)
Rotational constants (GHz): 0.631, 0.523, 0.441